# Computed tautomers (isolated molecules, 298.15 K, ±0.5 kcal/mol)

tautomer A	tautomer B	ΔH (A to B) (kcal/mol)	ΔG (A to B) (kcal/mol)	B at equilibrium (%)
Cc1nc(S(C)(=O)=O)cc(S(C)(=O)=O)n1	C=C1N=C(S(C)(=O)=O)C=C(S(C)(=O)=O)N1	21.7	22.1	<1
CP(C)CC(=O)OC(=O)CN	CP(C)CC(=O)OC(O)C=N	12.8	13.3	<1
CP(C)CC(=O)OC(=O)CN	CP(C)C=C(O)OC(=O)CN	16.2	15.7	<1
CP(C)CC(=O)OC(=O)CN	CP(C)C=C(O)OC(O)C=N	33.9	34.3	<1
CP(C)CC(=O)OC(=O)CN	CP(C)C=C(O)OC(O)=CN	37.8	37.8	<1